Bond strengths of C=CN(C)CC=O (calculated, gas phase, 298.15 K, from a machine-learned potential, ±1.8 kJ/mol)

bond: radicals formed; bond dissociation enthalpy (kJ/mol)
C-N: vinyl radical ([CH]=C) + C[N]CC=O; 399.6
C-N: C=C[N]CC=O + methyl radical ([CH3]); 289.3
C-N: C=C[N]C + [CH2]C=O; 258.1
C-C: [CH2]N(C)C=C + formyl radical ([CH]=O); 303.7
C-H: [CH]=CN(C)CC=O + hydrogen atom ([H]); 472.1
C-H: C=[C]N(C)CC=O + hydrogen atom ([H]); 450.7
C-H: [CH2]N(C=C)CC=O + hydrogen atom ([H]); 381.2
C-H: C=CN(C)[CH]C=O + hydrogen atom ([H]); 328.7
C-H: C=CN(C)C[C]=O + hydrogen atom ([H]); 367.1